**Geometry, computed (gas phase, Å, at the energy minimum)**

N#CC=C=Cc1ccccc1, C10H7N:

Rotational constants (GHz): 3.174, 0.500, 0.457

18
N#CC=C=Cc1ccccc1
N -3.7175 3.3820 0.3584
C -2.9440 2.7574 0.9526
C -2.0155 1.9804 1.7179
C -0.8441 1.6282 1.2398
C 0.3242 1.2648 0.7756
C 0.5974 0.0256 0.0332
C 1.9035 -0.2392 -0.3787
C 2.1997 -1.4004 -1.0837
C 1.1914 -2.3073 -1.3838
C -0.1154 -2.0490 -0.9750
C -0.4125 -0.8912 -0.2726
H -2.3212 1.6935 2.7158
H 1.1630 1.9309 0.9481
H 2.6889 0.4677 -0.1457
H 3.2154 -1.5930 -1.3985
H 1.4187 -3.2090 -1.9338
H -0.9029 -2.7512 -1.2082
H -1.4290 -0.6904 0.0388

N#CCC=C=CC(F)(F)F, C6H4F3N:

Rotational constants (GHz): 4.236, 0.467, 0.464

14
N#CCC=C=CC(F)(F)F
N 3.0180 2.5766 -1.5426
C 2.0451 2.2448 -1.0146
C 0.8263 1.8081 -0.3295
C 1.0093 0.4527 0.3075
C 0.2166 -0.5526 0.0608
C -0.5912 -1.5492 -0.1809
C -1.8288 -1.7783 0.6270
F -1.7875 -2.9675 1.2384
F -2.0078 -0.8483 1.5623
F -2.9152 -1.7813 -0.1549
H 0.0063 1.7853 -1.0436
H 0.5845 2.5475 0.4346
H 1.8288 0.3283 1.0038
H -0.4042 -2.2660 -0.9684

N#CCC=C=CC1CCC1, C9H11N:

Rotational constants (GHz): 3.371, 0.464, 0.442

21
N#CCC=C=CC1CCC1
N -1.6190 -0.2896 4.8589
C -2.0213 -0.3438 3.7765
C -2.5232 -0.4340 2.4025
C -1.6488 -1.3196 1.5470
C -1.0960 -0.9048 0.4368
C -0.5323 -0.4783 -0.6647
C 0.8246 0.1404 -0.7316
C 0.9817 1.5040 -1.4495
C 2.3371 1.0068 -1.9949
C 1.8483 -0.4352 -1.7418
H -3.5397 -0.8274 2.4453
H -2.5711 0.5676 1.9805
H -1.4929 -2.3365 1.8858
H -1.0755 -0.5805 -1.6000
H 1.2643 0.1869 0.2644
H 0.9594 2.4028 -0.8377
H 0.2488 1.5971 -2.2515
H 2.6094 1.2826 -3.0103
H 3.1526 1.2686 -1.3229
H 1.3346 -0.8349 -2.6166
H 2.5589 -1.1723 -1.3762

N#CCC=C=C[C@@H]1CO1, C7H7NO:

Rotational constants (GHz): 4.580, 0.582, 0.549

16
N#CCC=C=C[C@@H]1CO1
N 1.6258 3.5090 -2.1275
C 0.6931 3.0502 -1.6220
C -0.4891 2.4534 -0.9951
C -0.6101 0.9847 -1.3241
C -0.6439 0.0571 -0.4045
C -0.6591 -0.8699 0.5196
C 0.5680 -1.5338 1.0081
C 0.5125 -2.8934 1.5477
O 0.6185 -1.7686 2.4199
H -0.4261 2.5949 0.0819
H -1.3662 2.9942 -1.3529
H -0.6771 0.7133 -2.3707
H -1.5967 -1.1802 0.9667
H 1.4985 -1.1843 0.5782
H 1.3927 -3.5206 1.4961
H -0.4408 -3.4061 1.5785